**Isomers, computed (isolated molecules, 298.15 K)**

C10H10ClFO (±0.01 eV)

isomer: relative enthalpy (eV)
F[C@H](C[C@H]1CO1)c1ccc(Cl)cc1: 0.000
F[C@H](C[C@@H]1CO1)c1ccc(Cl)cc1: 0.001

C7H10ClN (±0.008 eV)

N#CC[C@H]1CC[C@H](Cl)C1: 0.000
N#CC[C@H]1CC[C@@H](Cl)C1: 0.024

C9H13N7O3 (±0.04 eV)

CCOc1nc(/C(=N\O)C(N)=O)c2c(n1)[C@H](NN)N2: 0.000
C[C@H](CC(=O)Oc1nnon1)c1[nH]nnc1N(C)C: 0.799
COC(=O)[C@H]1C[C@H](/C=C(/C=N/O)c2nnn[nH]2)NN1: 0.879